Bond dissociation enthalpy by substituent (computed, gas phase, 298.15 K, from a machine-learned potential, ±0.03 eV)

substituent: molecule | product | bond dissociation enthalpy (eV)
fluoro: CC(C)(C)C(N)C(=O)OCF | CC(C)(C)[C](N)C(=O)OCF + [H] | 3.464
hydroxy: CC(C)(C)C(N)C(=O)OCO | CC(C)(C)[C](N)C(=O)OCO + [H] | 3.472
carboxy: CC(C)(C)C(N)C(=O)OCC(=O)O | CC(C)(C)[C](N)C(=O)OCC(=O)O + [H] | 3.519
cyclopropyl: CC(C)(C)C(N)C(=O)OCC1CC1 | CC(C)(C)[C](N)C(=O)OCC1CC1 + [H] | 3.526
vinyl: C=CCOC(=O)C(N)C(C)(C)C | C=CCOC(=O)[C](N)C(C)(C)C + [H] | 3.532
tert-butyl: CC(C)(C)COC(=O)C(N)C(C)(C)C | CC(C)(C)COC(=O)[C](N)C(C)(C)C + [H] | 3.547
ethyl: CCCOC(=O)C(N)C(C)(C)C | CCCOC(=O)[C](N)C(C)(C)C + [H] | 3.552
amino: CC(C)(C)C(N)C(=O)OCN | CC(C)(C)[C](N)C(=O)OCN + [H] | 3.595